## Computed conformers (gas phase, atoms numbered as in the SMILES, hydrogens last, from a machine-learned potential, ±0.4 kJ/mol)

### C=C(C)C/C(=N\O)c1ccncc1

{"conformer": "1", "shape": "C1-C2-C4-C5 -4°; C2-C4-C5-N6 91°; C5-N6-O7-H21 180°; C4-C5-C8-C9 -163°", "energy_above_the_lowest_kj_per_mol": 0.00}
{"conformer": "2", "shape": "C1-C2-C4-C5 127°; C2-C4-C5-N6 96°; C5-N6-O7-H21 178°; C4-C5-C8-C9 -166°", "energy_above_the_lowest_kj_per_mol": 0.47}
{"conformer": "3", "shape": "C1-C2-C4-C5 131°; C2-C4-C5-N6 98°; C5-N6-O7-H21 178°; C4-C5-C8-C9 11°", "energy_above_the_lowest_kj_per_mol": 0.54}

### C=C(C)C/C(CC)=N/O

{"conformer": "1", "shape": "C1-C2-C4-C5 -111°; C2-C4-C5-C6 63°; C4-C5-C6-C7 -101°; C5-N8-O9-H22 178°", "energy_above_the_lowest_kj_per_mol": 0.00}
{"conformer": "2", "shape": "C1-C2-C4-C5 -114°; C2-C4-C5-C6 68°; C4-C5-C6-C7 96°; C5-N8-O9-H22 180°", "energy_above_the_lowest_kj_per_mol": 0.66}
{"conformer": "3", "shape": "C1-C2-C4-C5 15°; C2-C4-C5-C6 73°; C4-C5-C6-C7 96°; C5-N8-O9-H22 -179°", "energy_above_the_lowest_kj_per_mol": 3.63}

### C=C(C)C/C(Cc1ccccc1)=N/O

{"conformer": "1", "shape": "C1-C2-C4-C5 -117°; C2-C4-C5-C6 63°; C4-C5-C6-C7 75°; C5-C6-C7-C8 65°; C5-N13-O14-H29 -177°", "energy_above_the_lowest_kj_per_mol": 0.00}
{"conformer": "2", "shape": "C1-C2-C4-C5 -120°; C2-C4-C5-C6 60°; C4-C5-C6-C7 70°; C5-C6-C7-C8 -115°; C5-N13-O14-H29 -179°", "energy_above_the_lowest_kj_per_mol": 0.00}
{"conformer": "3", "shape": "C1-C2-C4-C5 -116°; C2-C4-C5-C6 57°; C4-C5-C6-C7 -90°; C5-C6-C7-C8 116°; C5-N13-O14-H29 177°", "energy_above_the_lowest_kj_per_mol": 1.10}
{"conformer": "4", "shape": "C1-C2-C4-C5 17°; C2-C4-C5-C6 72°; C4-C5-C6-C7 75°; C5-C6-C7-C8 68°; C5-N13-O14-H29 -178°", "energy_above_the_lowest_kj_per_mol": 4.20}

### C=C(C)C/C(Cc1ccccc1)=N\O

{"conformer": "1", "shape": "C1-C2-C4-C5 114°; C2-C4-C5-C6 -74°; C4-C5-C6-C7 -63°; C5-C6-C7-C8 -63°; C5-N13-O14-H29 179°", "energy_above_the_lowest_kj_per_mol": 0.00}
{"conformer": "2", "shape": "C1-C2-C4-C5 -112°; C2-C4-C5-C6 78°; C4-C5-C6-C7 66°; C5-C6-C7-C8 61°; C5-N13-O14-H29 -178°", "energy_above_the_lowest_kj_per_mol": 0.12}
{"conformer": "3", "shape": "C1-C2-C4-C5 8°; C2-C4-C5-C6 88°; C4-C5-C6-C7 68°; C5-C6-C7-C8 63°; C5-N13-O14-H29 -180°", "energy_above_the_lowest_kj_per_mol": 3.50}
{"conformer": "4", "shape": "C1-C2-C4-C5 -122°; C2-C4-C5-C6 87°; C4-C5-C6-C7 -61°; C5-C6-C7-C8 115°; C5-N13-O14-H29 -177°", "energy_above_the_lowest_kj_per_mol": 3.72}

### C=C(C)C/C(N)=N\O

{"conformer": "1", "shape": "C1-C2-C4-C5 111°; C2-C4-C5-N6 -66°; C4-C5-N6-H16 38°; C5-N7-O8-H18 177°", "energy_above_the_lowest_kj_per_mol": 0.00}
{"conformer": "2", "shape": "C1-C2-C4-C5 112°; C2-C4-C5-N6 -71°; C4-C5-N6-H16 167°; C5-N7-O8-H18 177°", "energy_above_the_lowest_kj_per_mol": 0.01}
{"conformer": "3", "shape": "C1-C2-C4-C5 106°; C2-C4-C5-N6 -18°; C4-C5-N6-H16 -164°; C5-N7-O8-H18 -177°", "energy_above_the_lowest_kj_per_mol": 3.00}
{"conformer": "4", "shape": "C1-C2-C4-C5 -124°; C2-C4-C5-N6 67°; C4-C5-N6-H16 169°; C5-N7-O8-H18 -179°", "energy_above_the_lowest_kj_per_mol": 4.49}

### C=C(C)C/C=N/O

{"conformer": "1", "shape": "C1-C2-C4-C5 110°; C2-C4-C5-N6 114°; C5-N6-O7-H16 -179°", "energy_above_the_lowest_kj_per_mol": 0.00}
{"conformer": "2", "shape": "C1-C2-C4-C5 -13°; C2-C4-C5-N6 117°; C5-N6-O7-H16 180°", "energy_above_the_lowest_kj_per_mol": 1.46}
{"conformer": "3", "shape": "C1-C2-C4-C5 111°; C2-C4-C5-N6 -119°; C5-N6-O7-H16 180°", "energy_above_the_lowest_kj_per_mol": 4.30}
{"conformer": "4", "shape": "C1-C2-C4-C5 113°; C2-C4-C5-N6 -8°; C5-N6-O7-H16 179°", "energy_above_the_lowest_kj_per_mol": 5.89}